Geometry, calculated (gas phase, Å, at the energy minimum)

CC(=O)N[C@@H]1C[C@@H](C)[C@@H]1/C=C/n1ncc2c1OCC2, C14H19N3O2

38
CC(=O)N[C@@H]1C[C@@H](C)[C@@H]1/C=C/n1ncc2c1OCC2
H -3.92 0.83 -0.10
H 3.31 3.46 2.94
H 3.01 2.08 0.88
H -0.82 -5.66 -0.56
C -2.07 1.52 0.68
C -0.60 -4.56 -2.48
N -1.09 2.44 0.45
H -0.35 2.76 2.35
H 3.15 1.75 3.35
H -3.21 2.17 -1.04
C -1.11 -4.73 -1.02
C -0.18 -3.12 -2.43
O -2.17 0.94 1.75
C -3.00 1.26 -0.48
C 1.20 3.40 0.94
H -2.52 0.54 -1.15
C 0.31 -1.98 -3.10
H 0.24 -5.23 -2.69
C 2.63 2.61 2.93
N 0.58 -0.99 -2.24
H -2.20 -4.61 -0.98
C 0.42 -0.74 0.17
O -0.54 -3.65 -0.21
H -1.40 -4.78 -3.19
C 0.97 0.47 0.21
C 0.02 2.52 1.36
H 1.79 2.85 3.58
H 1.26 4.40 1.37
H -0.93 2.70 -0.51
H 0.47 -1.81 -4.15
C -0.17 -2.75 -1.13
H 1.28 3.47 -0.14
C 2.16 2.32 1.51
C 1.00 1.29 1.45
H 0.86 0.67 2.33
H 1.34 0.90 -0.72
N 0.28 -1.49 -1.00
H 0.01 -1.23 1.05

Rotational constants (GHz): 0.664, 0.204, 0.185

CC(=O)N[C@@H]1C[C@@H](C)[C@@]2(OC(F)(F)F)[C@@H](N[C@@H](Cl)N2CCO)S1, C12H19ClF3N3O3S

42
CC(=O)N[C@@H]1C[C@@H](C)[C@@]2(OC(F)(F)F)[C@@H](N[C@@H](Cl)N2CCO)S1
O 0.80 0.44 -1.89
H -2.05 2.48 -0.42
H -0.13 2.89 0.81
C 0.75 2.04 4.82
H 0.27 -3.41 -1.07
H -0.98 0.57 0.88
Cl -0.56 -3.13 1.17
F 1.60 0.64 -3.87
C 0.41 2.11 0.28
H 0.76 -0.70 1.25
H 2.07 -2.56 0.47
O -1.21 -3.30 -3.04
H -1.36 1.80 -1.89
O 0.68 3.59 3.00
N 1.26 1.46 2.52
C 0.20 -0.18 -0.71
H 0.77 2.54 -0.65
H 0.69 0.96 4.95
N -0.44 -1.43 -1.01
H -2.07 -0.82 -2.11
H -3.14 -2.96 -2.35
C -2.10 -2.96 -2.00
H 1.65 0.62 2.91
H -2.00 -3.74 -1.25
C -0.57 0.97 -0.05
F -0.24 -0.44 -3.66
H -2.49 -1.48 -0.52
H -1.09 -2.54 -3.62
H 1.60 2.42 5.38
C 1.27 -0.65 0.28
C 1.63 1.79 1.15
N 1.57 -1.99 -0.19
H -0.15 2.50 5.23
F 1.60 -1.33 -3.01
H 2.27 2.67 1.16
H -2.56 0.90 -0.96
C -1.71 1.56 -0.88
C -1.83 -1.59 -1.39
C 0.29 -2.50 -0.49
S 2.66 0.46 0.46
C 0.89 2.45 3.38
C 0.94 -0.18 -3.06

Rotational constants (GHz): 0.338, 0.168, 0.143

CC(=O)N[C@@H]1C[C@H](C)[C@@]2(OC(F)(F)F)[C@@H](N[C@@H](Cl)N2CCO)S1, C12H19ClF3N3O3S

42
CC(=O)N[C@@H]1C[C@H](C)[C@@]2(OC(F)(F)F)[C@@H](N[C@@H](Cl)N2CCO)S1
H 1.41 3.26 1.00
H -0.17 0.14 -2.04
F 1.00 1.27 2.68
H -2.14 0.99 -1.02
C 1.32 2.20 -1.58
H -1.63 -1.36 -0.86
C -1.02 -5.85 0.08
C -1.10 -1.35 0.09
Cl 0.36 2.97 -2.97
H -1.74 -1.83 0.83
C -2.09 0.93 0.07
O -0.57 -4.19 1.75
C 0.42 3.10 0.56
H 2.64 0.69 -1.57
C -0.10 4.43 0.04
H -0.51 -6.60 0.67
N 0.46 2.04 -0.44
H -3.00 0.44 0.42
H -0.25 2.77 1.35
C -0.88 0.12 0.52
C 0.42 0.66 -0.07
C 0.73 0.03 -1.44
H 0.69 -2.29 0.87
H -2.08 1.94 0.46
O 0.86 5.12 -0.75
H 0.70 4.89 -1.67
N 1.75 0.90 -2.01
H -0.81 -6.00 -0.97
C -0.59 -4.49 0.57
H 2.14 2.90 -1.43
H -0.83 0.16 1.61
C 0.13 -2.24 -0.06
C 1.64 0.26 2.08
O 1.62 0.31 0.74
H -0.31 5.06 0.90
S 1.24 -1.68 -1.40
F 1.10 -0.87 2.57
F 2.91 0.29 2.46
H -2.09 -5.96 0.25
H -0.37 -3.83 -1.37
H -1.03 4.28 -0.52
N -0.24 -3.60 -0.40

Rotational constants (GHz): 0.372, 0.152, 0.130

CC(=O)N[C@@H]1C[C@@H](C)CCS1, C8H15NOS

26
CC(=O)N[C@@H]1C[C@@H](C)CCS1
H 2.97 0.48 1.76
H -3.71 -2.26 -1.11
C 1.12 -0.61 0.03
H -3.54 -2.56 0.62
C 1.35 1.90 0.03
C -1.77 -1.89 -0.35
H 1.84 1.46 2.70
H -3.66 -0.89 0.01
H -1.83 -0.01 -1.13
C 1.93 0.57 2.07
H 0.67 2.97 -1.73
H 0.89 -1.48 0.65
H -0.02 0.76 1.21
S 0.44 0.71 -2.32
H 1.31 2.78 0.66
C -3.27 -1.88 -0.19
H 2.14 -0.72 -0.34
C 0.18 -0.66 -1.18
H 0.41 -1.56 -1.76
N -1.22 -0.72 -0.77
H 1.69 -0.30 2.68
C 1.02 0.66 0.86
C 0.40 2.09 -1.14
O -1.09 -2.88 -0.12
H -0.62 2.24 -0.78
H 2.37 1.81 -0.35

Rotational constants (GHz): 1.309, 0.675, 0.532